## Tautomers, computed (isolated molecules, 298.15 K, ±0.4 kcal/mol)

| tautomer A | tautomer B | ΔH (A to B) (kcal/mol) | ΔG (A to B) (kcal/mol) |
| --- | --- | --- | --- |
| COC(=O)NC=C(O)O | COC(=O)NCC(=O)O | -20.4 | -21.6 |
| COC(O)=NC=C(O)O | COC(=O)NCC(=O)O | -37.9 | -38.5 |
| COC(O)=NCC(=O)O | COC(=O)NCC(=O)O | -18.4 | -19.1 |